Electron affinities of radicals (computed, gas phase, 298.15 K, ±0.02 eV)

radical: anion; electron affinity (eV)
[CH2]C(=O)NC1COC(C2CC2)C1: [CH2-]C(=O)NC1COC(C2CC2)C1; 1.665
CC(=O)[N]C1COC(C2CC2)C1: CC(=O)[N-]C1COC(C2CC2)C1; 2.877